Bond dissociation enthalpies, calculated (gas phase, 298.15 K, ±2 kJ/mol)

**C[Si](C)(C)C=CC1CC1C1CC1**

| bond | radicals formed | bond dissociation enthalpy (kJ/mol) |
| --- | --- | --- |
| C-Si | methyl radical, [CH3] + C[Si](C)C=CC1CC1C1CC1 | 381 |
| C-Si | C[Si](C)C + [CH]=CC1CC1C1CC1 | 433 |
| C-C | [CH]=C[Si](C)(C)C + [CH]1CC1C1CC1 | 449 |
| C-C | C[Si](C)(C)C=CC1[CH]C1 + [CH]1CC1 | 449 |
| C-H | [CH2][Si](C)(C)C=CC1CC1C1CC1 + hydrogen atom, [H] | 421 |
| C-H | C[Si](C)(C)[C]=CC1CC1C1CC1 + hydrogen atom, [H] | 430 |
| C-H | C[Si](C)(C)C=[C]C1CC1C1CC1 + hydrogen atom, [H] | 439 |
| C-H | C[Si](C)(C)C=C[C]1CC1C1CC1 + hydrogen atom, [H] | 393 |
| C-H | C[Si](C)(C)C=CC1[CH]C1C1CC1 + hydrogen atom, [H] | 451 |
| C-H | C[Si](C)(C)C=CC1C[C]1C1CC1 + hydrogen atom, [H] | 430 |
| C-H | C[Si](C)(C)C=CC1CC1[C]1CC1 + hydrogen atom, [H] | 434 |
| C-H | C[Si](C)(C)C=CC1CC1C1[CH]C1 + hydrogen atom, [H] | 455 |

**CCCNC(=O)NCBr**

| bond | radicals formed | bond dissociation enthalpy (kJ/mol) |
| --- | --- | --- |
| C-C | methyl radical, [CH3] + [CH2]CNC(=O)NCBr | 380 |
| C-C | ethyl radical, [CH2]C + [CH2]NC(=O)NCBr | 352 |
| C-N | [CH2]CC + [NH]C(=O)NCBr | 389 |
| C-N | CCC[NH] + O=[C]NCBr | 406 |
| C-N | CCCN[C]=O + [NH]CBr | 398 |
| C-N | CCCNC([NH])=O + [CH2]Br | 384 |
| C-Br | [CH2]NC(=O)NCCC + bromine atom, [Br] | 277 |
| C-H | [CH2]CCNC(=O)NCBr + hydrogen atom, [H] | 425 |
| C-H | C[CH]CNC(=O)NCBr + hydrogen atom, [H] | 416 |
| C-H | CC[CH]NC(=O)NCBr + hydrogen atom, [H] | 395 |
| N-H | CCC[N]C(=O)NCBr + hydrogen atom, [H] | 433 |
| N-H | CCCNC(=O)[N]CBr + hydrogen atom, [H] | 433 |
| C-H | CCCNC(=O)N[CH]Br + hydrogen atom, [H] | 404 |

**COCC(C)CC(N)=O**

| bond | radicals formed | bond dissociation enthalpy (kJ/mol) |
| --- | --- | --- |
| C-O | methyl radical, [CH3] + CC(C[O])CC(N)=O | 350 |
| C-O | methoxy radical, C[O] + [CH2]C(C)CC(N)=O | 366 |
| C-C | [CH2]OC + C[CH]CC(N)=O | 362 |
| C-C | COC[CH]CC(N)=O + methyl radical, [CH3] | 371 |
| C-C | C[CH]COC + [CH2]C(N)=O | 365 |
| C-C | [CH2]C(C)COC + N[C]=O | 371 |
| C-N | COCC(C)C[C]=O + amino radical, [NH2] | 414 |
| C-H | [CH2]OCC(C)CC(N)=O + hydrogen atom, [H] | 403 |
| C-H | CO[CH]C(C)CC(N)=O + hydrogen atom, [H] | 403 |
| C-H | COC[C](C)CC(N)=O + hydrogen atom, [H] | 404 |
| C-H | [CH2]C(COC)CC(N)=O + hydrogen atom, [H] | 429 |
| C-H | COCC(C)[CH]C(N)=O + hydrogen atom, [H] | 400 |
| N-H | COCC(C)CC([NH])=O + hydrogen atom, [H] | 471 |

**N#CCC1C=CC(CC#N)C=C1**

| bond | radicals formed | bond dissociation enthalpy (kJ/mol) |
| --- | --- | --- |
| C-C | [C]#N + [CH2]C1C=CC(CC#N)C=C1 | 513 |
| C-C | [CH2]C#N + N#CCC1C=C[CH]C=C1 | 250 |
| C-H | N#C[CH]C1C=CC(CC#N)C=C1 + hydrogen atom, [H] | 395 |
| C-H | N#CC[C]1C=CC(CC#N)C=C1 + hydrogen atom, [H] | 324 |
| C-H | N#CCC1[C]=CC(CC#N)C=C1 + hydrogen atom, [H] | 462 |

**O=C(O)Cc1cccc(CCl)c1**

| bond | radicals formed | bond dissociation enthalpy (kJ/mol) |
| --- | --- | --- |
| C-O | O=[C]Cc1cccc(CCl)c1 + hydroxyl radical, [OH] | 455 |
| C-C | O=[C]O + [CH2]c1cccc(CCl)c1 | 333 |
| C-C | [CH2]C(=O)O + ClCc1c[c]ccc1 | 411 |
| C-C | O=C(O)Cc1c[c]ccc1 + [CH2]Cl | 422 |
| C-Cl | [CH2]c1cccc(CC(=O)O)c1 + chlorine atom, [Cl] | 299 |
| O-H | [O]C(=O)Cc1cccc(CCl)c1 + hydrogen atom, [H] | 457 |
| C-H | O=C(O)[CH]c1cccc(CCl)c1 + hydrogen atom, [H] | 352 |
| C-H | O=C(O)Cc1[c]ccc(CCl)c1 + hydrogen atom, [H] | 472 |
| C-H | O=C(O)Cc1c[c]cc(CCl)c1 + hydrogen atom, [H] | 473 |
| C-H | O=C(O)Cc1cc[c]c(CCl)c1 + hydrogen atom, [H] | 475 |
| C-H | O=C(O)Cc1cccc([CH]Cl)c1 + hydrogen atom, [H] | 361 |
| C-H | O=C(O)Cc1[c]c(CCl)ccc1 + hydrogen atom, [H] | 474 |

**CS(=O)(=O)c1ccc(C=[N+]=[N-])cc1**

| bond | radicals formed | bond dissociation enthalpy (kJ/mol) |
| --- | --- | --- |
| C-S | methyl radical, [CH3] + [N-]=[N+]=Cc1ccc([S](=O)=O)cc1 | 299 |
| C-S | C[S](=O)=O + [N-]=[N+]=Cc1cc[c]cc1 | 353 |
| C-C | CS(=O)(=O)c1cc[c]cc1 + [CH]=[N+]=[N-] | 439 |
| C-H | [CH2]S(=O)(=O)c1ccc(C=[N+]=[N-])cc1 + hydrogen atom, [H] | 435 |
| C-H | CS(=O)(=O)c1[c]cc(C=[N+]=[N-])cc1 + hydrogen atom, [H] | 479 |
| C-H | CS(=O)(=O)c1c[c]c(C=[N+]=[N-])cc1 + hydrogen atom, [H] | 475 |
| C-H | CS(=O)(=O)c1ccc([C]=[N+]=[N-])cc1 + hydrogen atom, [H] | 402 |

**N#Cc1ccc(C=CC(O)Br)cc1**

| bond | radicals formed | bond dissociation enthalpy (kJ/mol) |
| --- | --- | --- |
| C-C | [C]#N + OC(Br)C=Cc1cc[c]cc1 | 561 |
| C-C | N#Cc1cc[c]cc1 + [CH]=CC(O)Br | 495 |
| C-C | [CH]=Cc1ccc(C#N)cc1 + O[CH]Br | 414 |
| C-O | N#Cc1ccc(C=C[CH]Br)cc1 + hydroxyl radical, [OH] | 327 |
| C-Br | N#Cc1ccc(C=C[CH]O)cc1 + bromine atom, [Br] | 205 |
| C-H | N#Cc1[c]cc(C=CC(O)Br)cc1 + hydrogen atom, [H] | 479 |
| C-H | N#Cc1c[c]c(C=CC(O)Br)cc1 + hydrogen atom, [H] | 472 |
| C-H | N#Cc1ccc([C]=CC(O)Br)cc1 + hydrogen atom, [H] | 433 |
| C-H | N#Cc1ccc(C=[C]C(O)Br)cc1 + hydrogen atom, [H] | 468 |
| C-H | N#Cc1ccc(C=C[C](O)Br)cc1 + hydrogen atom, [H] | 331 |
| O-H | N#Cc1ccc(C=CC([O])Br)cc1 + hydrogen atom, [H] | 449 |